Geometry, computed (gas phase, Å, at the energy minimum)

CC(C)OCc1ccccc1P(C)C, C12H19OP:

33
CC(C)OCc1ccccc1P(C)C C12H19OP
H -0.523 -0.753 -3.858
C -3.755 0.373 0.157
H 1.527 1.968 3.036
C -2.356 -0.215 -1.708
H -4.492 -0.404 -1.704
H -2.271 -0.594 -2.717
H 3.116 1.254 3.283
C 0.731 -1.794 -1.512
H 1.088 -0.054 -4.040
H 0.777 -2.022 -0.450
H -4.733 0.456 0.611
H -0.297 1.009 -3.802
H 0.402 1.856 0.529
C 2.827 -0.931 1.654
H -0.083 -2.360 -1.968
P 0.480 0.016 -1.717
C 2.081 1.030 3.027
H -0.486 1.544 2.035
H 2.439 -1.628 2.397
C -3.620 -0.108 -1.138
H 2.389 1.027 0.897
H 1.667 0.374 3.793
H 3.869 -0.719 1.888
C -1.208 0.158 -1.006
C -2.622 0.750 0.869
C -1.354 0.656 0.301
H 1.673 -2.083 -1.979
C 0.134 0.049 -3.523
H -2.719 1.124 1.880
O 0.682 -0.019 1.327
C -0.157 1.099 1.092
C 2.016 0.346 1.672
H 2.779 -1.402 0.675

Rotational constants (GHz): 0.813, 0.462, 0.328

CC(C)OCc1ccnc(/C=N/[C@@H]2C[C@@H]3CCSCCC[C@H]3N2)c1, C19H29N3OS:

53
CC(C)OCc1ccnc(/C=N/[C@@H]2C[C@@H]3CCSCCC[C@H]3N2)c1 C19H29N3OS
H 0.772 -3.991 -0.409
H 2.272 -0.685 3.998
C -1.856 -3.316 -3.144
C -4.718 2.328 -2.607
H -2.739 2.080 -5.441
O -3.568 0.398 -3.581
C 1.784 -0.770 3.024
H -2.175 -4.145 -3.763
H 2.134 -3.607 1.217
H -5.343 1.624 -2.062
H 3.465 -1.677 0.377
H -5.329 3.184 -2.891
C -3.179 2.594 -4.588
N 0.920 -2.080 0.403
C -2.488 0.396 -2.681
H 0.071 0.044 2.034
H 3.358 1.170 4.170
N 3.119 -1.761 1.324
H -1.673 1.035 -3.037
C 1.906 -2.547 1.375
C 0.759 1.607 3.340
C 1.404 -2.248 2.783
C -4.143 1.677 -3.854
S 1.594 2.585 2.057
H 0.333 -2.425 2.875
C 0.463 -2.940 -0.413
H -0.214 2.082 3.463
C 3.305 2.694 2.661
H 2.302 0.190 1.169
H 4.689 0.492 1.507
H -2.378 2.943 -3.937
C -2.398 -2.051 -3.341
C -0.537 -2.587 -1.437
H -3.713 3.471 -4.950
C -1.017 -1.287 -1.558
C 3.921 1.446 3.276
H -3.933 2.691 -1.943
C -1.969 -1.006 -2.530
H 3.874 3.003 1.782
H -0.640 -0.526 -0.887
C 0.550 0.130 3.013
H 3.356 3.508 3.384
H -2.789 0.766 -1.696
H -4.965 1.429 -4.526
H -3.142 -1.880 -4.103
H 1.292 1.740 4.282
C 4.084 0.224 2.379
H -0.161 -0.262 3.747
C 2.799 -0.445 1.904
H 1.924 -2.901 3.482
H 4.911 1.737 3.636
N -0.942 -3.600 -2.216
H 4.649 -0.531 2.930

Rotational constants (GHz): 0.282, 0.106, 0.083

CC(C)OCc1ccnc(/C=N/[C@@H]2C[C@H]3CCSCCC[C@@H]3N2)c1, C19H29N3OS:

53
CC(C)OCc1ccnc(/C=N/[C@@H]2C[C@H]3CCSCCC[C@@H]3N2)c1 C19H29N3OS
H -3.720 2.229 3.698
H -1.315 -0.313 1.203
C -2.407 1.131 2.366
C -1.163 3.558 0.969
H 2.614 -3.350 0.706
H 1.024 -2.259 -4.198
N 2.985 -1.050 -0.475
O -2.849 1.816 1.190
H 3.084 -0.856 -3.253
H -0.617 1.674 0.079
C 0.661 5.114 1.033
C 1.845 -3.226 -0.061
S -0.771 -4.234 -1.534
C 2.002 2.121 -0.460
H 0.575 -1.845 1.022
C -3.470 1.199 3.448
C 1.429 -1.712 -2.153
C 2.388 -2.251 -1.091
H 1.726 -4.199 -0.538
H -4.375 0.697 3.108
C 1.028 3.048 0.146
H 0.428 -3.521 1.487
C -2.609 3.199 1.222
H -1.583 -3.249 0.440
C 0.987 -2.723 -3.208
H -3.000 -0.746 1.519
C -0.293 2.662 0.369
H 3.006 2.530 -0.605
H 2.577 -0.873 0.434
H -2.929 3.641 2.172
N 1.684 0.931 -0.778
C 2.737 0.101 -1.348
H -1.029 -2.038 -0.682
H -1.297 5.551 1.791
H 0.555 -1.294 -1.651
H 1.684 -3.566 -3.233
H -1.486 1.604 2.723
H -3.118 0.710 4.356
H -3.228 3.635 0.437
H 3.653 0.686 -1.485
H -1.795 -0.885 2.808
C -0.433 -3.243 -3.012
C -0.756 -2.984 -0.218
C 2.235 -0.518 -2.654
C 0.531 -2.863 0.623
C -0.665 4.814 1.311
H 1.067 6.085 1.287
C -2.108 -0.292 1.949
H 3.191 -2.772 -1.628
H -1.142 -2.413 -3.025
H -0.702 -3.909 -3.833
H 1.654 0.194 -3.238
N 1.510 4.255 0.463

Rotational constants (GHz): 0.295, 0.134, 0.104

CC(C)OCc1ccnc(/C=N\[C@@H]2C[C@@H]3CCSCCC[C@@H]3N2)c1, C19H29N3OS:

53
CC(C)OCc1ccnc(/C=N\[C@@H]2C[C@@H]3CCSCCC[C@@H]3N2)c1 C19H29N3OS
C -2.396 -1.918 0.226
H 2.069 -1.541 4.979
H 1.007 -0.007 -1.882
O -0.769 1.601 -3.192
C 0.647 -1.142 3.413
H -1.309 0.113 -1.336
H -3.305 -2.276 0.704
C 1.162 0.112 -2.955
H 2.358 2.579 -2.743
C -3.035 -1.276 -3.875
C 1.085 -2.091 1.111
C -0.088 -1.429 0.370
H 1.264 2.292 0.992
C -1.950 -0.570 -1.875
N -3.411 -2.484 -1.836
H -0.668 0.365 1.117
H 0.355 1.995 5.147
H 0.100 3.019 2.801
H 0.889 3.552 -2.928
H 1.056 2.455 -1.549
C 0.484 2.011 2.976
H 0.838 1.606 -4.467
H 0.787 -3.046 1.539
H 1.688 2.938 4.506
H -0.268 -0.567 3.290
H 0.625 -0.710 5.531
H 2.229 0.044 -3.168
H -4.296 -2.996 -3.616
H 0.309 -2.174 3.530
H -3.256 -1.175 -4.929
C 1.348 -0.765 4.716
H -2.376 1.381 -4.401
C -3.620 -2.298 -3.140
C 1.520 -1.054 2.154
C 1.121 2.015 4.371
N 0.101 0.022 0.551
H 2.566 -1.197 2.434
C 0.638 1.467 -3.397
C 1.446 1.635 1.845
N -1.357 -1.829 0.962
H 1.897 -2.268 0.403
H -0.058 -1.679 -0.694
S 2.345 0.736 4.714
H 2.471 1.817 2.170
C -2.565 -1.642 -1.227
H 0.664 -0.707 -3.476
C -2.185 -0.382 -3.230
H -1.000 0.376 -4.841
H -0.392 1.363 2.975
H 2.165 0.154 0.539
C 1.277 2.588 -2.608
C -1.569 0.768 -3.991
C 1.365 0.217 1.286

Rotational constants (GHz): 0.372, 0.126, 0.104

CC(C)OCc1nnsn1, C5H9N3OS:

19
CC(C)OCc1nnsn1 C5H9N3OS
H 0.411 -1.769 -0.681
H -2.401 0.362 -1.587
H 0.901 -2.188 0.974
H -2.045 2.161 0.216
O -0.297 -0.577 0.869
C -0.914 0.351 -0.032
C -1.540 1.420 0.833
C -1.943 -0.350 -0.900
S 4.027 0.516 0.472
H -2.270 0.970 1.505
N 2.857 -0.413 1.081
N 3.387 0.670 -1.045
H -0.782 1.920 1.433
C 0.714 -1.366 0.288
H -0.143 0.797 -0.668
H -1.498 -1.145 -1.497
C 1.985 -0.589 0.104
H -2.722 -0.781 -0.272
N 2.272 0.011 -1.094

Rotational constants (GHz): 2.640, 0.599, 0.598

CC(C)O/N=C(/[C@@H](F)S[C@@](O)(C(N)=O)c1nonc1Cl)[N+](=O)[O-], C9H11ClFN5O6S:

34
CC(C)O/N=C(/[C@@H](F)S[C@@](O)(C(N)=O)c1nonc1Cl)[N+](=O)[O-] C9H11ClFN5O6S
C 2.920 0.438 2.089
C 3.435 1.820 0.067
F 0.853 -1.640 1.697
O 2.484 0.781 3.172
O 1.392 2.042 1.244
N 5.042 3.262 -0.478
N -0.499 -2.635 -0.595
C -4.022 -0.642 -0.909
N 3.904 -0.452 1.895
C 4.177 2.977 0.450
H -4.672 1.139 -1.906
C -0.777 -1.342 0.056
C -5.051 -1.604 -1.451
C 2.340 1.123 0.821
O 0.339 -2.599 -1.485
N 3.877 1.426 -1.090
C 0.351 -0.713 0.798
S 1.628 -0.131 -0.325
H -2.975 1.169 -1.418
H 4.208 -0.985 2.691
O 4.865 2.303 -1.439
H 4.037 -0.848 0.980
C -3.767 0.539 -1.817
H -4.737 -1.981 -2.424
H -5.187 -2.446 -0.777
N -1.901 -0.756 -0.028
H -6.003 -1.091 -1.571
H 1.415 1.986 2.218
O -2.815 -1.435 -0.775
H -4.293 -0.306 0.092
H -3.479 0.194 -2.810
O -1.099 -3.613 -0.196
Cl 4.046 3.879 1.873
H -0.037 0.141 1.350

Rotational constants (GHz): 0.422, 0.108, 0.104